# Conformers, computed (isolated molecules, atoms numbered as in the SMILES, hydrogens last, machine-learned potential, ±0.1 kcal/mol)

## CC(=O)O[C@H]1C[C@@H](C(=O)O)CO1

conformer: shape, energy above the lowest (kcal/mol)
- 1: C1-C2-O4-C5 -174°; C2-O4-C5-C6 76°; C6-C7-C8-O9 -1°; C7-C8-O10-H20 -179°, 0.00
- 2: C1-C2-O4-C5 -178°; C2-O4-C5-C6 82°; C6-C7-C8-O9 140°; C7-C8-O10-H20 -175°, 0.82
- 3: C1-C2-O4-C5 175°; C2-O4-C5-C6 161°; C6-C7-C8-O9 16°; C7-C8-O10-H20 -177°, 1.01
- 4: C1-C2-O4-C5 179°; C2-O4-C5-C6 78°; C6-C7-C8-O9 85°; C7-C8-O10-H20 177°, 1.14

## COc1ccc(CNC(=O)Cc2cccs2)cc1

- 1: C1-O2-C3-C4 1°; C5-C6-C7-N8 82°; C6-C7-N8-C9 -87°; C7-N8-C9-O10 -10°; N8-C9-C11-C12 -26°, 0.00
- 2: C1-O2-C3-C4 -179°; C5-C6-C7-N8 -104°; C6-C7-N8-C9 -93°; C7-N8-C9-O10 -8°; N8-C9-C11-C12 -32°, 0.04
- 3: C1-O2-C3-C4 1°; C5-C6-C7-N8 116°; C6-C7-N8-C9 134°; C7-N8-C9-O10 1°; N8-C9-C11-C12 -3°, 0.48
- 4: C1-O2-C3-C4 -180°; C5-C6-C7-N8 139°; C6-C7-N8-C9 106°; C7-N8-C9-O10 15°; N8-C9-C11-C12 81°, 0.86
- 5: C1-O2-C3-C4 -180°; C5-C6-C7-N8 -101°; C6-C7-N8-C9 -88°; C7-N8-C9-O10 -15°; N8-C9-C11-C12 -67°, 1.08

## O=C(C[C@H]1CSCO[C@H]1/N=N/c1ccoc1)C1CCCCC1

- 1: O1-C2-C3-C4 -38°; C2-C3-C4-C5 151°; O8-C9-N10-N11 -141°; N10-N11-C12-C13 -5°; O1-C2-C17-C18 5°; C3 on C4 axial; N10 on C9 equatorial; C2 on C17 equatorial, 0.00
- 2: O1-C2-C3-C4 -11°; C2-C3-C4-C5 170°; O8-C9-N10-N11 -131°; N10-N11-C12-C13 0°; O1-C2-C17-C18 -24°; C3 on C4 equatorial; N10 on C9 axial; C2 on C17 equatorial, 0.38
- 3: O1-C2-C3-C4 -72°; C2-C3-C4-C5 73°; O8-C9-N10-N11 -130°; N10-N11-C12-C13 0°; O1-C2-C17-C18 -6°; C3 on C4 equatorial; N10 on C9 axial; C2 on C17 equatorial, 2.03
- 4: O1-C2-C3-C4 -29°; C2-C3-C4-C5 158°; O8-C9-N10-N11 -126°; N10-N11-C12-C13 -152°; O1-C2-C17-C18 -127°; C3 on C4 axial; N10 on C9 equatorial; C2 on C17 equatorial, 2.95
- 5: O1-C2-C3-C4 -36°; C2-C3-C4-C5 173°; O8-C9-N10-N11 -120°; N10-N11-C12-C13 0°; O1-C2-C17-C18 -114°, 5.46